Bond dissociation enthalpy by substituent, computed (gas phase, 298.15 K, from a machine-learned potential, ±2 kJ/mol)

substituent,molecule,product,bond dissociation enthalpy (kJ/mol)
formyl,CCS(=O)(=O)NCC=O,CCS(=O)(=O)N[CH]C=O + [H],336
vinyl,C=CCNS(=O)(=O)CC,C=C[CH]NS(=O)(=O)CC + [H],337
methoxycarbonyl,CCS(=O)(=O)NCC(=O)OC,CCS(=O)(=O)N[CH]C(=O)OC + [H],360
cyano,CCS(=O)(=O)NCC#N,CCS(=O)(=O)N[CH]C#N + [H],365
amino,CCS(=O)(=O)NCN,CCS(=O)(=O)N[CH]N + [H],388
dimethylamino,CCS(=O)(=O)NCN(C)C,CCS(=O)(=O)N[CH]N(C)C + [H],391
H,CCS(=O)(=O)NC,[CH2]NS(=O)(=O)CC + [H],399
chloro,CCS(=O)(=O)NCCl,CCS(=O)(=O)N[CH]Cl + [H],405